Geometry (calculated, gas phase, Å, at the energy minimum):

38
C14H19N3O2
C -1.2830 -3.6386 -2.8476
H 0.6289 0.5118 -0.3060
C -0.8247 2.4953 0.6940
H -0.3705 -4.1485 -0.9547
H 1.7902 3.8969 -1.1403
H -1.0756 -4.5909 -3.3140
H 2.0173 -1.0177 0.8799
H 0.4276 -2.3804 3.1414
C -1.8607 -1.2302 -1.7819
H 0.7689 2.5696 -1.6570
H -1.0828 -0.8182 0.5845
C -1.1762 -2.1571 -0.9882
O -0.1001 -3.7258 1.2249
H 0.8381 -0.2194 3.4276
N 0.0516 -1.7907 2.4192
H 0.6106 2.1557 2.2350
C 2.0599 2.0626 -0.0189
C 1.7161 -0.1263 1.4266
H -2.2758 -2.8196 -4.5740
H 0.4469 4.2185 0.8876
H 2.5749 0.2307 1.9965
H 2.5809 2.5611 0.8047
H 2.8223 1.6497 -0.6805
C 1.1594 0.9744 0.5330
O -0.5251 0.4495 2.0365
H -1.5862 2.9120 1.3529
H -2.1082 -0.2568 -1.3689
C 1.1841 3.0669 -0.7759
C -0.2677 -2.5230 1.2859
C 0.0342 3.6083 0.0790
H -0.5925 4.2678 -0.5210
H -1.3337 1.9320 -0.0930
C -1.9554 -2.6522 -3.5549
C -0.8814 -3.4021 -1.5394
C 0.5406 -0.4393 2.4005
N -2.2460 -1.4566 -3.0325
N -0.8141 -1.7493 0.2966
C 0.1071 1.5802 1.4426
SMILES: O=C(Nc1cccnc1)N[C@H]1C[C@@H]2CCCC[C@H]2O1

27
C12H12O3
C -1.1283 -2.8569 -2.8547
C -2.2530 -2.2614 -2.3996
C -0.1165 -1.8409 -2.8715
H -0.7587 1.3933 -2.8008
C 2.1013 -0.0229 3.2042
H 0.9127 -1.9461 -3.1645
O -2.0198 -0.9421 -2.1378
C 0.7256 0.5237 1.3074
C -0.2101 0.6770 -2.1878
H -0.5770 2.2214 1.5509
H -1.0275 -3.8881 -3.1409
C -0.7024 -0.7029 -2.4296
H 1.9228 1.2847 4.9031
H 2.8393 -0.6624 3.6675
C 1.6746 -0.2972 1.9141
C 0.1939 1.6113 1.9944
H 0.8398 0.7175 -2.4709
H 0.2244 2.7217 3.8206
H 2.0647 -1.1371 1.3574
H 0.0960 2.1050 -0.5962
C -0.3448 1.1161 -0.7337
H -2.1402 0.4374 -0.6072
O 0.3781 0.1750 0.0292
C 0.6402 1.8781 3.2877
H -3.2529 -2.6061 -2.2151
C 1.5898 1.0713 3.8980
O -1.6722 1.2306 -0.3239
SMILES: O[C@H](Cc1ccco1)Oc1ccccc1

34
C18H12N2O2
C 2.4334 0.0659 1.9782
H 2.9438 0.0788 4.1867
C 2.6994 0.0785 3.1534
C 2.1209 1.4972 -1.4910
H -3.9942 -1.7355 0.0107
C -3.1167 -1.9937 -0.5566
C -1.6532 -0.5491 0.9122
H -3.1563 1.0862 3.1752
H -2.1577 -3.8696 -3.2171
H 2.1381 2.8346 -3.1679
H 2.0233 0.6031 -2.0919
C -0.8406 -2.6861 -2.0351
N 0.5379 -1.3332 -0.6692
O -3.8755 -0.5668 1.8408
C -3.2071 -2.8443 -1.6301
C -0.3859 -0.0846 1.1561
C 2.0831 0.0460 0.5594
H 2.3530 2.5875 1.6935
C -2.7615 -0.1092 1.8092
N 2.2852 3.8946 -1.4119
C -0.7159 -1.8042 -0.9376
H 0.0574 -2.9320 -2.5828
C 0.6848 -0.5085 0.3362
H -0.1955 0.5917 1.9746
C 2.1815 1.4130 -0.1017
H 2.7610 -0.6304 0.0378
C 2.3397 3.7995 -0.0836
O -2.3832 0.8903 2.6315
H -4.1703 -3.2497 -1.9055
C -2.0646 -3.1972 -2.3764
H 2.4270 4.7339 0.4561
C 2.1785 2.7467 -2.0901
C 2.2935 2.5958 0.6146
C -1.8634 -1.4492 -0.1780
SMILES: C#C[C@H](c1ccncc1)c1cc(C(=O)O)c2ccccc2n1